## Computed geometry (gas phase, Å, at the energy minimum)

53
C17H32N2OSi
H 0.31 0.05 4.87
C -1.41 -1.57 2.52
C -0.35 -0.72 -4.18
C -0.01 -0.51 -0.47
H 0.84 0.89 2.70
H 2.63 3.62 -2.53
C 0.40 0.54 -4.61
O -1.84 -2.01 4.92
H -2.85 0.05 2.57
N -0.78 -0.25 0.50
H -0.44 -1.93 -2.55
H -3.77 -2.80 3.21
C -2.84 -1.03 2.39
H 3.07 2.54 -3.85
H 0.57 -1.27 1.75
H 4.18 2.77 -2.50
C -0.17 0.50 2.77
C -0.93 -1.50 3.97
H -0.11 -1.55 -4.83
C -3.16 -1.51 4.80
C -0.52 -0.02 4.18
H 3.70 1.70 0.18
C 0.13 1.67 -3.63
C 3.26 -0.33 -2.33
C -0.37 -0.70 1.81
H -1.43 -0.52 -4.25
H -3.19 -0.44 5.05
H -0.85 1.30 2.46
H 0.11 2.03 -1.51
H -3.20 -1.18 1.37
N 0.04 -1.08 -2.82
H -3.74 -2.04 5.56
H 2.34 0.68 0.60
H 3.23 -0.50 -3.41
C -0.30 -0.02 -1.86
H 1.46 0.32 -4.66
H -4.74 -1.34 3.37
H 2.09 2.40 0.34
H 0.93 -1.07 -0.34
H -1.38 -2.60 2.15
C 2.64 1.53 -0.01
H 4.31 -0.25 -2.03
C 0.49 1.25 -2.19
H 0.07 0.82 -5.62
C -3.73 -1.73 3.41
H -1.35 0.54 4.60
H 2.83 -1.21 -1.86
H -0.94 1.91 -3.66
H 0.67 2.57 -3.92
H -0.05 -2.13 4.08
Si 2.36 1.23 -1.84
C 3.12 2.67 -2.77
H -1.37 0.23 -1.89

Structure: C[Si](C)(C)[C@H]1CCCN[C@H]1/C=N/[C@H]1CC[C@H]2OCCC[C@H]21

53
C17H32N2OSi
H -3.42 -2.27 1.03
H 0.54 1.37 2.12
C 0.21 -1.06 0.72
N -0.83 -0.62 1.29
C -4.01 0.54 -0.10
H 0.80 -0.82 -2.34
H 2.07 0.37 -2.60
C -3.24 -1.24 1.33
H 4.93 -1.69 -2.62
H 2.81 -3.81 -1.93
N 1.60 -0.40 2.69
H 1.76 -2.15 1.61
C 4.72 -1.24 -1.64
H 1.69 1.21 -0.17
C 2.62 0.94 0.35
C 1.56 -1.09 1.41
H -2.36 3.39 -1.99
H -1.87 0.96 -1.82
H 3.45 1.30 -0.26
C 1.87 -0.70 -2.51
H -4.68 0.31 1.91
H 0.17 -1.49 -0.29
H 3.59 1.38 2.22
H -1.93 -1.18 -0.42
C -4.19 2.50 -1.31
H 3.15 -3.73 -0.21
H 3.62 -0.81 1.05
H -5.37 -0.90 0.82
C -4.47 -0.33 1.05
C -2.06 -0.63 0.53
C 2.69 -0.59 0.50
H -0.84 1.81 -0.66
C -2.71 2.83 -1.12
C -1.88 1.56 -0.90
H 2.11 -1.16 -3.47
H 1.54 1.47 3.57
C 1.49 1.06 2.57
H 1.51 -3.48 -0.79
H 4.99 -0.18 -1.70
H -4.08 -0.02 -1.05
C 2.63 1.60 1.72
H 0.82 -0.72 3.24
H -4.32 1.93 -2.24
H -2.61 3.49 -0.25
H 2.54 2.68 1.63
H -2.50 1.36 1.14
H -4.78 3.41 -1.38
H -2.98 -1.24 2.39
C -2.54 0.78 0.21
Si 2.93 -1.46 -1.16
H 5.38 -1.71 -0.91
O -4.72 1.75 -0.23
C 2.56 -3.29 -1.01

Structure: C[Si](C)(C)[C@H]1CCCN[C@H]1/C=N/[C@H]1CC[C@H]2OCCC[C@@H]21

53
C17H32N2OSi
H -1.02 -4.57 -0.38
N -0.36 0.57 -0.10
H 3.39 -2.01 -1.48
C -0.43 3.03 -0.22
H -3.02 -3.13 -0.35
C -0.30 -2.57 0.07
H -1.25 5.47 2.03
C -2.75 -2.38 1.65
H 2.38 -2.39 2.04
H -3.17 -4.36 0.90
H -0.75 -4.27 1.33
H 1.06 -4.45 -2.18
H 1.22 3.66 -3.06
C -1.13 -3.82 0.41
C 1.61 -4.56 -1.24
H 3.40 -3.61 1.28
C 0.28 4.02 -1.12
H 0.49 6.08 0.42
H 1.86 -4.07 2.01
H 0.03 1.11 -2.48
O -0.42 5.24 -1.23
H 1.28 4.22 -0.70
Si 1.52 -3.00 -0.22
H -0.15 -1.84 2.09
H -0.51 3.35 -2.97
C -0.52 5.84 0.05
H 2.65 -4.79 -1.50
H -3.80 -2.08 1.75
H 1.85 -1.34 -2.03
C -1.23 4.96 1.07
N -1.97 -1.19 1.37
C 0.43 3.27 -2.43
H 1.71 1.49 -2.17
C 0.15 -0.21 0.76
C 2.42 -1.65 -1.15
H 2.59 -0.76 -0.54
H -1.14 2.92 1.83
C -0.56 -1.48 1.14
H -2.27 4.83 0.75
H 0.43 3.70 1.63
C 0.69 1.81 -1.97
H -2.32 -0.70 0.55
H 1.12 -0.01 1.22
C -0.56 3.59 1.18
H -0.68 -2.16 -0.88
H 1.32 1.82 0.12
C 2.36 -3.29 1.43
H -2.43 -2.77 2.62
C 0.38 1.76 -0.45
H -1.42 2.86 -0.64
H 1.21 -5.43 -0.72
H -1.05 6.78 -0.09
C -2.60 -3.48 0.60

Structure: C[Si](C)(C)[C@H]1CCCN[C@@H]1/C=N/[C@H]1CC[C@H]2OCCC[C@@H]21

32
C8H20N2OSi
N -2.51 -0.08 -0.61
H 0.01 -1.25 2.06
H -0.91 1.90 0.26
H 1.48 0.81 -2.49
H -0.38 -1.66 -0.33
H 2.21 -2.76 -0.24
H 3.62 -1.77 0.15
C -1.12 0.23 -0.88
C -0.20 -0.63 -0.01
C -2.90 0.09 0.78
H -0.94 0.01 -1.93
O -1.71 2.43 -1.42
H 1.84 2.06 0.32
H -2.29 -1.87 1.37
C -0.59 -0.54 1.47
H 3.04 -0.01 -2.32
C -2.08 -0.83 1.66
Si 1.65 -0.33 -0.30
C 1.97 -0.10 -2.12
H -2.37 -0.71 2.71
H -0.37 0.45 1.87
H 2.37 -2.04 1.36
C 2.54 -1.87 0.30
H 3.38 1.21 0.55
H -3.96 -0.15 0.87
H -3.09 0.49 -1.21
H 2.09 1.02 1.74
H -2.78 1.13 1.14
C 2.29 1.13 0.67
H 1.60 -0.94 -2.71
N -0.74 1.64 -0.70
H -1.15 2.94 -2.01

Structure: C[Si](C)(C)[C@H]1CCCN[C@H]1NO

35
C9H21NO2SSi
C -0.60 2.03 -2.12
H -2.33 3.25 0.23
H -1.80 2.39 1.68
H -0.69 3.47 0.82
H -0.37 1.25 -2.84
H -2.64 -0.31 0.43
H -0.64 -1.77 0.12
H -1.47 2.58 -2.47
H 2.13 -0.94 0.40
O 2.18 -0.04 -2.28
H 2.22 -2.86 -2.91
C 0.21 -1.77 1.99
C 2.17 -2.61 -1.85
C -0.20 -0.38 2.49
H 1.19 -2.02 2.38
C -2.36 0.10 -0.53
H -3.24 0.63 -0.93
C -1.48 2.73 0.69
H -2.13 -0.71 -1.22
Si -0.95 1.32 -0.43
H 0.24 2.72 -2.09
H -1.24 -0.19 2.23
H -0.49 -2.53 2.33
O 0.01 -1.26 -2.34
H 3.17 -2.49 -1.44
C 1.12 -0.80 -0.01
C 0.67 0.63 0.33
H -0.12 -0.35 3.58
H 1.44 1.31 -0.05
S 1.32 -1.07 -1.76
C 0.69 0.69 1.87
H 1.72 0.54 2.22
H 0.39 1.68 2.22
H 1.59 -3.35 -1.30
N 0.29 -1.86 0.53

Structure: C[Si](C)(C)[C@H]1CCCN[C@H]1S(C)(=O)=O

31
C8H18N2O2Si
H 1.77 1.48 0.14
C 0.52 0.55 2.33
H 2.11 -2.00 -0.84
C 0.25 -1.25 -0.93
C 1.62 1.30 -0.93
H 0.87 1.57 2.20
H 0.22 0.43 3.38
H -1.81 2.49 1.10
H -0.94 -2.26 1.85
H 2.09 2.11 -1.47
H 3.34 -0.01 -0.98
C -0.54 0.01 -0.61
H -3.09 1.32 0.75
Si -0.94 0.16 1.23
H 0.02 1.18 -2.34
C -1.69 -1.47 1.77
O 0.95 -2.21 -3.01
H 1.35 -0.13 2.13
H -2.57 1.60 2.42
H -1.52 -0.12 -1.06
N 1.63 -1.13 -0.64
N 0.03 -1.65 -2.45
H -0.16 -2.13 -0.43
H -2.46 -1.80 1.08
O -1.06 -1.43 -2.95
H -0.37 2.15 -0.94
C 2.30 -0.01 -1.30
C -2.22 1.52 1.39
H 2.29 -0.13 -2.39
C 0.14 1.23 -1.26
H -2.15 -1.36 2.76

Structure: C[Si](C)(C)[C@H]1CCCN[C@@H]1[N+](=O)[O-]